Computed reaction enthalpies from bond strengths (gas phase, 298.15 K, bond dissociation enthalpies in kcal/mol, ±0.6 kcal/mol)

CC(C)COC(=O)c1cccc(C=O)c1 + OO → CC(C)COO + O=Cc1cccc(C(=O)O)c1: ΔH -2.6 kcal/mol
  broken: O-C in CC(C)COC(=O)c1cccc(C=O)c1 101.1, O-O in OO 50.1
  formed: O-O in CC(C)COO 43.8, C-O in O=Cc1cccc(C(=O)O)c1 110.0

COC(=O)c1cccc(C=CCNC(C)=O)c1 + [H][H] → CNC(C)=O + C=Cc1cccc(C(=O)OC)c1: ΔH -6.0 kcal/mol
  broken: C-C in COC(=O)c1cccc(C=CCNC(C)=O)c1 94.5, H-H in [H][H] 104.1
  formed: C-H in CNC(C)=O 93.7, C-H in C=Cc1cccc(C(=O)OC)c1 110.9

C=CC(=O)CC(=O)OC + O → C=CC(=O)CC(=O)O + CO: ΔH 4.9 kcal/mol
  broken: C-O in C=CC(=O)CC(=O)OC 100.5, O-H in O 118.6
  formed: C-O in C=CC(=O)CC(=O)O 109.5, O-H in CO 104.7

NCC=CC(=O)CC=O + O → NCC=CC(=O)O + CC=O: ΔH -10.1 kcal/mol
  broken: C-C in NCC=CC(=O)CC=O 75.2, O-H in O 118.6
  formed: C-O in NCC=CC(=O)O 108.6, C-H in CC=O 95.3